Bond dissociation enthalpy by substituent, computed (gas phase, 298.15 K, machine-learned potential, ±1.8 kJ/mol):

substituent	molecule	product	bond dissociation enthalpy (kJ/mol)
phenyl	CCCNCc1ccccc1	CCC[NH] + [CH2]c1ccccc1	294
formyl	CCCNCC=O	CCC[NH] + [CH2]C=O	315
mercapto	CCCNCS	CCC[NH] + [CH2]S	327
acetamido	CCCNCNC(C)=O	CCC[NH] + [CH2]NC(C)=O	327
methyl	CCCNCC	CCC[NH] + [CH2]C	343
aminomethyl	CCCNCCN	CCC[NH] + [CH2]CN	348
methoxy	CCCNCOC	CCC[NH] + [CH2]OC	350
hydroxymethyl	CCCNCCO	CCC[NH] + [CH2]CO	354
nitro	CCCNC[N+](=O)[O-]	CCC[NH] + [CH2][N+](=O)[O-]	367
bromo	CCCNCBr	CCC[NH] + [CH2]Br	368
acetoxy	CCCNCOC(C)=O	CCC[NH] + [CH2]OC(C)=O	368
fluoro	CCCNCF	CCC[NH] + [CH2]F	384